Computed positions (Å) and forces (kJ/mol/Å, ±0.9), a distorted molecule. Atoms in the order of the SMILES, hydrogens last

C/C=C/C=C/C=C/c1cccs1

Energy above the relaxed shape: 52.4 kJ/mol

{"atoms": ["C", "C", "C", "C", "C", "C", "C", "C", "C", "C", "C", "S", "H", "H", "H", "H", "H", "H", "H", "H", "H", "H", "H", "H"],
 "positions": [[-3.918, 4.007, -0.563], [-3.281, 2.613, -0.732], [-2.035, 2.349, -0.212], [-1.448, 1.036, -0.336], [-0.246, 0.772, 0.179], [0.404, -0.541, 0.007], [1.601, -0.863, 0.535], [2.306, -2.167, 0.425], [3.46, -2.48, 0.905], [3.902, -3.835, 0.586], [2.934, -4.48, -0.121], [1.633, -3.468, -0.464], [-4.142, 4.429, -1.536], [-3.301, 4.691, 0.014], [-4.871, 3.877, -0.069], [-3.786, 1.921, -1.305], [-1.509, 3.063, 0.378], [-2.001, 0.28, -0.923], [0.312, 1.509, 0.729], [-0.117, -1.324, -0.544], [2.154, -0.104, 1.102], [4.091, -1.788, 1.471], [4.803, -4.257, 0.923], [3.03, -5.506, -0.452]],
 "forces": [[19.1, -134.4, -26.7], [245.4, 301.2, 197.5], [-232.2, -86.6, -94.0], [-41.1, 27.8, -51.2], [90.1, -182.8, -30.1], [-1.6, 15.0, 32.1], [58.9, -15.8, 17.6], [-421.3, 209.7, -158.2], [489.6, -145.2, 174.5], [-148.1, 151.3, 23.5], [122.4, -67.8, 7.4], [-118.1, -19.1, -47.0], [7.6, 20.0, -16.3], [5.0, -13.2, -7.1], [-28.5, 12.9, 25.0], [-96.1, -148.2, -102.1], [21.3, 55.0, 22.0], [38.9, 37.5, 41.4], [2.8, 27.3, 13.1], [-15.3, 30.0, -1.0], [-17.6, -26.1, -15.3], [-30.2, -23.8, -16.5], [87.4, -45.2, 25.5], [-38.6, 20.1, -13.9]]}